Conformers of O=N[C@H](C[C@H]1CO1)c1ccc(F)cc1, calculated (isolated molecules, atoms numbered as in the SMILES, hydrogens last, machine-learned potential, ±0.004 eV):

conformer: shape, ΔE (eV)
1: O1-N2-C3-C4 11°; N2-C3-C4-C5 174°; C3-C4-C5-C6 -137°; N2-C3-C8-C9 60°, 0.000
2: O1-N2-C3-C4 -113°; N2-C3-C4-C5 177°; C3-C4-C5-C6 94°; N2-C3-C8-C9 -123°, 0.024
3: O1-N2-C3-C4 -122°; N2-C3-C4-C5 67°; C3-C4-C5-C6 92°; N2-C3-C8-C9 -118°, 0.047
4: O1-N2-C3-C4 -114°; N2-C3-C4-C5 67°; C3-C4-C5-C6 -150°; N2-C3-C8-C9 -125°, 0.062
5: O1-N2-C3-C4 -94°; N2-C3-C4-C5 -63°; C3-C4-C5-C6 94°; N2-C3-C8-C9 -147°, 0.092